A distorted molecule, calculated positions (Å), relaxed positions (Å), forces (eV/Å, ±0.009) and work on the way back, half of force times distance (eV). Atoms in the order of the SMILES, hydrogens last

# Nc1ccc(-c2ccc(C3CC3)o2)cc1

28
positions, relaxed positions, forces, work
N 3.592 3.246 -1.723 3.600 3.278 -1.742 2.354 4.515 -0.877 0.090
C 2.575 2.446 -1.485 2.573 2.366 -1.488 -4.865 -5.333 -0.148 0.218
C 2.127 2.075 -0.162 2.205 2.049 -0.180 1.149 0.112 0.731 0.037
C 1.171 1.044 0.129 1.227 1.098 0.071 3.018 3.416 -8.022 0.409
C 0.589 0.440 -1.050 0.586 0.433 -0.976 -1.282 -0.382 5.123 0.193
C -0.469 -0.480 -0.730 -0.437 -0.568 -0.723 -0.032 -1.978 -0.915 0.083
C -1.122 -1.398 -1.482 -1.140 -1.417 -1.523 -0.224 -0.365 -4.129 0.090
C -1.973 -2.157 -0.653 -2.000 -2.171 -0.663 -1.519 -2.088 -2.330 0.047
C -1.724 -1.759 0.562 -1.762 -1.733 0.600 0.346 1.402 2.385 0.057
C -2.309 -2.082 1.839 -2.308 -2.100 1.906 -0.371 0.119 1.664 0.054
C -2.498 -1.034 2.958 -2.497 -1.046 2.968 0.377 1.838 -1.138 -0.017
C -1.425 -2.012 3.051 -1.421 -2.077 3.127 -1.899 -4.480 3.586 0.278
O -0.774 -0.769 0.553 -0.812 -0.755 0.580 -0.302 0.632 1.342 0.028
C 0.893 0.715 -2.316 0.958 0.755 -2.285 4.035 3.450 -0.597 0.191
C 1.946 1.669 -2.570 1.935 1.702 -2.539 0.161 0.908 0.599 0.023
H 3.737 3.957 -0.959 3.744 3.952 -1.009 -0.065 -1.106 -1.309 0.035
H 3.522 3.740 -2.661 3.540 3.726 -2.641 0.289 -0.909 1.784 0.027
H 2.749 2.567 0.666 2.694 2.548 0.648 -1.248 -0.732 -0.932 0.050
H 0.981 0.827 1.057 0.956 0.867 1.091 -1.356 -1.426 4.746 0.069
H -1.042 -1.585 -2.621 -1.050 -1.505 -2.592 -0.068 0.679 2.161 0.059
H -2.726 -2.937 -0.916 -2.701 -2.937 -0.944 0.966 0.883 0.101 0.011
H -3.104 -2.815 1.885 -3.051 -2.883 1.857 0.324 -0.171 -0.472 0.021
H -2.180 -0.009 2.703 -2.192 -0.043 2.711 -0.329 -0.610 0.116 0.013
H -3.374 -1.083 3.583 -3.374 -1.120 3.592 -0.001 -0.236 0.010 0.004
H -1.581 -2.907 3.913 -1.561 -2.856 3.859 0.363 2.412 -2.506 0.133
H -0.416 -1.817 2.971 -0.401 -1.757 2.974 1.762 0.868 -0.440 0.039
H 0.474 0.225 -3.111 0.475 0.261 -3.117 -1.084 -1.075 -1.706 -0.015
H 2.292 1.887 -3.621 2.212 1.930 -3.561 -0.500 -0.346 1.172 0.048

Sum of the work: 2.276 eV. Energy above the relaxed shape: 2.326 eV